Computed heats of reaction (gas phase, 298.15 K, ±0.7 kcal/mol)

reaction: type | ΔH (kcal/mol)
CC(=O)OCC(C(=O)O)C(=O)NCC(F)(F)F + ClCl -> CC(=O)OCC(C(=O)O)C(=O)NC(Cl)C(F)(F)F + Cl: chlorination of a saturated carbon | -24.9
CC(=O)OCC(C(=O)O)C(=O)NCC(F)(F)F + O -> CC(=O)O + O=C(O)C(CO)C(=O)NCC(F)(F)F: hydrolysis of the C(=O)-O bond | 0.7
CC(=O)OCC(C(=O)O)C(=O)NCC(F)(F)F + C -> CC(C(=O)O)C(=O)NCC(F)(F)F + COC(C)=O: exchange of groups with methane | 4.7
CC(=O)OCC(C(=O)O)C(=O)NCC(F)(F)F + CN -> CNC(=O)C(COC(C)=O)C(=O)NCC(F)(F)F + O: condensation of the acid with methylamine | -8.9
CC(=O)OCC(C(=O)O)C(=O)NCC(F)(F)F + C -> CCNC(=O)C(COC(C)=O)C(=O)O + FC(F)F: exchange of groups with methane | 6.6
CC(=O)OCC(C(=O)O)C(=O)NCC(F)(F)F + O -> CC(=O)OCC(C(=O)O)C(=O)O + NCC(F)(F)F: hydrolysis of the C(=O)-N bond | 7.2
CC(=O)OCC(C(=O)O)C(=O)NCC(F)(F)F + ClCl -> O=C(CCl)OCC(C(=O)O)C(=O)NCC(F)(F)F + Cl: chlorination of a saturated carbon | -22.6
CC(=O)OCC(C(=O)O)C(=O)NCC(F)(F)F + CO -> COC(=O)C(COC(C)=O)C(=O)NCC(F)(F)F + O: esterification with methanol | -6.4
C=CCCC(=O)OC(C)CC + Cl -> CCC(C)OC(=O)CCCCCl: addition of hydrogen chloride to the C=C bond | -15.1
C=CCCC(=O)OC(C)CC + C -> C=CCCC(=O)OCC + CCC: exchange of groups with methane | 6.7
C=CCCC(=O)OC(C)CC + C=CC=C -> CCC(C)OC(=O)CCC1CC=CCC1: Diels-Alder reaction with 1,3-butadiene | -40.1
C=CCCC(=O)OC(C)CC + C -> C=C + CCCC(=O)OC(C)CC: exchange of groups with methane | 5.0
C=CCCC(=O)OC(C)CC + ClCl -> C=CCC(Cl)C(=O)OC(C)CC + Cl: chlorination of a saturated carbon | -26.6
C=CCCC(=O)OC(C)CC + O -> CCC(C)OC(=O)CCCCO: addition of water to the C=C bond | -10.4
C=CCCC(=O)OC(C)CC + Br -> CCC(C)OC(=O)CCCCBr: addition of hydrogen bromide to the C=C bond | -16.5
C=CCCC(=O)OC(C)CC + O -> CCC(C)OC(=O)CCC(C)O: addition of water to the C=C bond | -13.5
OCC(Br)Oc1ccccc1 + ClCl -> OCC(Br)Oc1ccccc1Cl + Cl: chlorination of the aromatic ring | -27.8
OCC(Br)Oc1ccccc1 + O[N+](=O)[O-] -> O=[N+]([O-])c1ccccc1OC(Br)CO + O: nitration of the aromatic ring with nitric acid | -26.3
OCC(Br)Oc1ccccc1 -> O=CC(Br)Oc1ccccc1 + [H][H]: loss of hydrogen from the alcohol | 22.8
OCC(Br)Oc1ccccc1 + C -> BrCOc1ccccc1 + CCO: exchange of groups with methane | 8.2
OCC(Br)Oc1ccccc1 + C -> CC(Br)Oc1ccccc1 + CO: exchange of groups with methane | 5.9
OCC(Br)Oc1ccccc1 + Cl -> OCC(Cl)Oc1ccccc1 + Br: exchange of bromine for chlorine | 1.5
OCC(Br)Oc1ccccc1 + N -> NC(CO)Oc1ccccc1 + Br: exchange of bromine for amino | -0.4
OCC(Br)Oc1ccccc1 + O[N+](=O)[O-] -> O=[N+]([O-])c1cccc(OC(Br)CO)c1 + O: nitration of the aromatic ring with nitric acid | -29.5